Isomers of C12H18N6O2S (calculated, gas phase, 298.15 K, ±1.3 kJ/mol):

isomer	relative enthalpy (kJ/mol)
CS[C@]12NC[C@H]1[C@@H]2/C(=N\O)[C@H](C)CC(=O)Nc1cn[nH]n1	12
CS[C@]12NC[C@H]1[C@@H]2/C(=N\O)[C@@H](C)CC(=O)Nc1cn[nH]n1	13
CS[C@]12NC[C@H]1[C@@H]2/C(=N/O)[C@H](C)CC(=O)Nc1cn[nH]n1	0